Geometry (computed, isolated molecules, Å, at the energy minimum)

**COC(=O)c1cc(C=O)no1, C6H5NO4**

Rotational constants (GHz): 3.660, 0.556, 0.484

16
COC(=O)c1cc(C=O)no1
C -1.3453 -3.0649 -0.9854
O -0.9501 -1.6847 -1.0070
H -0.4732 -3.6989 -0.8549
C 1.3682 3.4407 0.7496
H 1.0473 0.6484 1.9116
H 1.3056 4.2772 0.0394
H -2.0437 -3.2396 -0.1721
C 0.6898 0.9217 0.9373
O 1.8861 3.5470 1.8350
O -0.2414 0.8591 -1.0815
C -0.3455 -1.2747 0.1033
C 0.0467 0.1488 0.0301
C 0.7720 2.1748 0.2799
H -1.8147 -3.2432 -1.9446
N 0.2219 2.1401 -0.9139
O -0.1235 -1.9518 1.0731

**COC(=O)c1cc(CO)on1, C6H7NO4**

Rotational constants (GHz): 3.349, 0.539, 0.468

18
COC(=O)c1cc(CO)on1
N -1.4116 -0.4643 -0.2055
C 0.8570 -0.5451 -0.2964
C 0.9758 -2.9605 -1.2874
C -1.5796 3.3879 1.2878
O -1.5404 2.0652 0.7364
H 0.8468 -3.0072 -2.3673
H -1.1780 3.3851 2.2976
O 2.3641 -2.9881 -1.0498
C -0.3151 1.5651 0.6099
H 0.4627 -3.8240 -0.8573
H 1.8820 -0.2392 -0.2112
H -2.6259 3.6669 1.2899
O -0.9948 -1.6863 -0.7097
H -0.9976 4.0681 0.6724
H 2.5084 -3.0471 -0.1031
C -0.3065 0.1973 0.0370
O 0.7006 2.1374 0.9172
C 0.3519 -1.7111 -0.7607

**COC(=O)c1cc(Cc2ccccc2)on1, C12H11NO3**

Rotational constants (GHz): 1.341, 0.223, 0.220

27
COC(=O)c1cc(Cc2ccccc2)on1
H -0.6572 -3.7252 -2.7880
C -0.4736 1.0281 1.8494
C 0.0838 1.4390 3.1598
C -0.1730 -2.7594 -2.8107
H 1.1110 0.9583 5.5129
H -0.1087 2.2372 5.6385
C -0.9337 0.8180 -1.7735
O 0.9549 2.2675 3.2560
C -0.0554 1.5235 0.5888
C 0.0479 1.1763 5.4641
N -1.4358 0.1433 1.7447
C -0.2257 -0.3901 -2.3430
H -1.8341 -1.7425 -1.9098
H 0.7109 2.2496 0.3930
C 1.0610 -0.2737 -2.8623
C -0.8378 -1.6424 -2.3196
H -1.9850 0.8081 -2.0619
C 1.7275 -1.3902 -3.3557
H 2.7248 -1.2865 -3.7589
O -0.4756 0.8011 4.1840
H 1.5441 0.6949 -2.8821
H 1.6277 -3.5042 -3.7133
H -0.5010 0.5818 6.1840
C 1.1117 -2.6357 -3.3297
H -0.4883 1.7309 -2.1649
O -1.6754 0.0340 0.3862
C -0.8451 0.8583 -0.2880

**COC(=O)c1cc(N)on1, C5H6N2O3**

Rotational constants (GHz): 4.485, 0.728, 0.629

16
COC(=O)c1cc(N)on1
H -0.5818 -3.7038 -0.6047
H 0.8722 -3.6658 0.4066
H -1.1666 1.0757 1.5965
C 0.4580 -3.3914 -0.5597
H 1.0295 -3.8362 -1.3652
N 0.6960 0.6907 -1.1079
C 0.0230 0.2083 -0.0913
H 0.2160 4.3064 -0.1207
O 0.5586 -1.9762 -0.7594
C -0.1853 2.3561 0.0935
N -0.4537 3.6840 0.3005
O -0.7106 -1.7048 1.0769
C -0.0891 -1.2511 0.1484
C -0.5654 1.2089 0.7180
O 0.5609 2.0788 -0.9860
H -0.6618 3.9203 1.2547

**COC(=O)c1cc(OC)no1, C6H7NO4**

Rotational constants (GHz): 4.190, 0.532, 0.475

18
COC(=O)c1cc(OC)no1
O -0.8517 -0.5709 -0.1890
O -0.5542 0.9184 2.8971
H -1.7891 -0.5690 3.6532
H 2.0791 -1.4185 -3.5877
H -2.6242 0.8696 3.0380
N -1.3417 -0.3097 1.0886
C 0.6600 0.7300 0.7986
C 1.1050 -0.9623 -3.7391
H -1.6905 0.9688 4.5578
C -1.7473 0.5153 3.5755
O 2.1330 0.4720 -1.7812
H 0.4676 -1.6006 -4.3384
O 0.4257 -0.8191 -2.4842
C -0.4396 0.4567 1.6551
C 0.3289 0.0558 -0.3263
H 1.5372 1.3181 0.9884
H 1.2318 0.0095 -4.2080
C 1.0699 -0.0639 -1.5984

**COC(=O)c1cc(S(C)(=O)=O)no1, C6H7NO5S**

Rotational constants (GHz): 2.251, 0.323, 0.300

20
COC(=O)c1cc(S(C)(=O)=O)no1
O 2.6624 -1.0490 2.3435
H -0.5487 -1.1200 3.7577
H -0.7273 2.4059 -4.0933
H -2.4591 2.5211 -3.6647
O 1.0010 -2.8824 2.2017
H 1.6753 -1.0519 -0.7878
C -0.3192 0.6191 -2.2405
H 0.9810 -1.4373 4.6325
N -0.6104 0.0698 1.3192
S 1.3049 -1.4959 2.3646
C -1.5964 1.8697 -3.7230
H 0.6899 0.1712 3.9014
O 0.4105 0.2560 -3.1253
C 0.5118 -0.8959 3.8137
O -1.0007 0.5967 0.1042
C 0.4712 -0.6234 1.0703
H -1.7953 1.0163 -4.3650
O -1.3649 1.4273 -2.3760
C -0.1270 0.1911 -0.8372
C 0.8409 -0.5884 -0.2962